Computed electron affinities of radicals (gas phase, 298.15 K, machine-learned potential, ±0.4 kcal/mol)

radical,anion,electron affinity (kcal/mol)
FC(F)C=C[S],FC(F)C=C[S-],64.7
OCCC=C[S],OCCC=C[S-],58.3
[S]C=CS,[S-]C=CS,53.1
[S]C=Cc1ccco1,[S-]C=Cc1ccco1,53.3
[SiH3]C=C[S],[SiH3]C=C[S-],60.1
[CH2]C(=O)CC=C[N+](=O)[O-],[CH2-]C(=O)CC=C[N+](=O)[O-],57.5
CC(=O)[CH]C=C[N+](=O)[O-],CC(=O)[CH-]C=C[N+](=O)[O-],68.7